Computed proton affinities (gas phase, 298.15 K, ±0.02 eV)

CCc1ccc(N(C)C)nc1:

{"ion_formed": "CCc1ccc(N(C)C)[nH+]c1", "atom": "N", "proton_affinity_ev": 10.229}
{"ion_formed": "CCc1ccc([NH+](C)C)nc1", "atom": "N", "proton_affinity_ev": 9.805}

CCc1ccc(N)cn1:

{"ion_formed": "CCc1ccc(N)c[nH+]1", "atom": "N", "proton_affinity_ev": 10.072}
{"ion_formed": "CCc1ccc([NH3+])cn1", "atom": "N", "proton_affinity_ev": 8.978}

CCc1ccc(NC(C)=O)cn1:

{"ion_formed": "CCc1ccc(NC(C)=O)c[nH+]1", "atom": "N", "proton_affinity_ev": 10.029}
{"ion_formed": "CCc1ccc(NC(C)=[OH+])cn1", "atom": "O", "proton_affinity_ev": 9.090}

CCc1ccc(NC(C)=O)nc1:

{"ion_formed": "CCc1ccc(NC(C)=O)[nH+]c1", "atom": "N", "proton_affinity_ev": 10.087}
{"ion_formed": "CCc1ccc(NC(C)=[OH+])nc1", "atom": "O", "proton_affinity_ev": 9.803}

CCc1ccc(O)cn1:

{"ion_formed": "CCc1ccc(O)c[nH+]1", "atom": "N", "proton_affinity_ev": 9.849}
{"ion_formed": "CCc1ccc([OH2+])cn1", "atom": "O", "proton_affinity_ev": 7.553}

CCc1ccc(O)nc1:

{"ion_formed": "CCc1ccc(O)[nH+]c1", "atom": "N", "proton_affinity_ev": 9.630}
{"ion_formed": "CCc1ccc([OH2+])nc1", "atom": "O", "proton_affinity_ev": 7.772}